**Bond dissociation enthalpies, computed (isolated molecules, 298.15 K, ±2 kJ/mol)**

CS(=O)(=O)CC(N)CCC#N

| bond | radicals formed | bond dissociation enthalpy (kJ/mol) |
| --- | --- | --- |
| C-S | [CH3] (methyl radical) + N#CCCC(N)C[S](=O)=O | 303.8 |
| C-S | C[S](=O)=O + [CH2]C(N)CCC#N | 303.7 |
| C-C | [CH2]S(C)(=O)=O + N#CCC[CH]N | 360.4 |
| C-N | CS(=O)(=O)C[CH]CCC#N + [NH2] (amino radical) | 352.8 |
| C-C | CS(=O)(=O)C[CH]N + [CH2]CC#N | 336.2 |
| C-C | [CH2]C(N)CS(C)(=O)=O + [CH2]C#N | 353.6 |
| C-C | [CH2]CC(N)CS(C)(=O)=O + [C]#N | 503.8 |
| C-H | [CH2]S(=O)(=O)CC(N)CCC#N + [H] (hydrogen atom) | 438.6 |
| C-H | CS(=O)(=O)[CH]C(N)CCC#N + [H] (hydrogen atom) | 421.2 |
| C-H | CS(=O)(=O)C[C](N)CCC#N + [H] (hydrogen atom) | 370.7 |
| N-H | CS(=O)(=O)CC([NH])CCC#N + [H] (hydrogen atom) | 422.0 |
| C-H | CS(=O)(=O)CC(N)[CH]CC#N + [H] (hydrogen atom) | 418.6 |
| C-H | CS(=O)(=O)CC(N)C[CH]C#N + [H] (hydrogen atom) | 388.8 |

CS(=O)(=O)CCC(CC(F)(F)F)[N+](=O)[O-]

| bond | radicals formed | bond dissociation enthalpy (kJ/mol) |
| --- | --- | --- |
| C-S | [CH3] (methyl radical) + O=[N+]([O-])C(CC[S](=O)=O)CC(F)(F)F | 304.1 |
| C-S | C[S](=O)=O + [CH2]CC(CC(F)(F)F)[N+](=O)[O-] | 299.5 |
| C-C | [CH2]S(C)(=O)=O + [CH2]C(CC(F)(F)F)[N+](=O)[O-] | 391.8 |
| C-C | [CH2]CS(C)(=O)=O + O=[N+]([O-])[CH]CC(F)(F)F | 363.5 |
| C-C | CS(=O)(=O)CC[CH][N+](=O)[O-] + [CH2]C(F)(F)F | 369.2 |
| C-C | [CH2]C(CCS(C)(=O)=O)[N+](=O)[O-] + F[C](F)F | 415.2 |
| C-F | CS(=O)(=O)CCC(C[C](F)F)[N+](=O)[O-] + [F] (fluorine atom) | 530.8 |
| C-H | [CH2]S(=O)(=O)CCC(CC(F)(F)F)[N+](=O)[O-] + [H] (hydrogen atom) | 435.8 |
| C-H | CS(=O)(=O)[CH]CC(CC(F)(F)F)[N+](=O)[O-] + [H] (hydrogen atom) | 416.7 |
| C-H | CS(=O)(=O)C[CH]C(CC(F)(F)F)[N+](=O)[O-] + [H] (hydrogen atom) | 414.2 |
| C-H | CS(=O)(=O)CC[C](CC(F)(F)F)[N+](=O)[O-] + [H] (hydrogen atom) | 398.1 |
| C-H | CS(=O)(=O)CCC([CH]C(F)(F)F)[N+](=O)[O-] + [H] (hydrogen atom) | 434.0 |
| C-N | CS(=O)(=O)CC[CH]CC(F)(F)F + O=[N+][O-] | 248.6 |

CS(=O)(=O)CCC(CC(N)=O)S(C)(=O)=O

| bond | radicals formed | bond dissociation enthalpy (kJ/mol) |
| --- | --- | --- |
| C-S | [CH3] (methyl radical) + CS(=O)(=O)C(CC[S](=O)=O)CC(N)=O | 303.9 |
| C-S | C[S](=O)=O + [CH2]CC(CC(N)=O)S(C)(=O)=O | 314.1 |
| C-C | [CH2]S(C)(=O)=O + [CH2]C(CC(N)=O)S(C)(=O)=O | 395.8 |
| C-C | [CH2]CS(C)(=O)=O + CS(=O)(=O)[CH]CC(N)=O | 378.3 |
| C-C | CS(=O)(=O)[CH]CCS(C)(=O)=O + [CH2]C(N)=O | 374.8 |
| C-C | [CH2]C(CCS(C)(=O)=O)S(C)(=O)=O + N[C]=O | 374.4 |
| C-N | CS(=O)(=O)CCC(C[C]=O)S(C)(=O)=O + [NH2] (amino radical) | 426.9 |
| C-S | CS(=O)(=O)CC[CH]CC(N)=O + C[S](=O)=O | 306.2 |
| C-S | CS(=O)(=O)CCC(CC(N)=O)[S](=O)=O + [CH3] (methyl radical) | 303.2 |
| C-H | [CH2]S(=O)(=O)CCC(CC(N)=O)S(C)(=O)=O + [H] (hydrogen atom) | 438.9 |
| C-H | CS(=O)(=O)[CH]CC(CC(N)=O)S(C)(=O)=O + [H] (hydrogen atom) | 421.4 |
| C-H | CS(=O)(=O)C[CH]C(CC(N)=O)S(C)(=O)=O + [H] (hydrogen atom) | 409.4 |
| C-H | CS(=O)(=O)CC[C](CC(N)=O)S(C)(=O)=O + [H] (hydrogen atom) | 395.3 |
| C-H | CS(=O)(=O)CCC([CH]C(N)=O)S(C)(=O)=O + [H] (hydrogen atom) | 404.5 |
| N-H | CS(=O)(=O)CCC(CC([NH])=O)S(C)(=O)=O + [H] (hydrogen atom) | 478.4 |
| C-H | [CH2]S(=O)(=O)C(CCS(C)(=O)=O)CC(N)=O + [H] (hydrogen atom) | 438.5 |

CS(=O)(=O)CCC(CN)S(C)(=O)=O

| bond | radicals formed | bond dissociation enthalpy (kJ/mol) |
| --- | --- | --- |
| C-S | [CH3] (methyl radical) + CS(=O)(=O)C(CN)CC[S](=O)=O | 302.4 |
| C-S | C[S](=O)=O + [CH2]CC(CN)S(C)(=O)=O | 310.9 |
| C-C | [CH2]S(C)(=O)=O + [CH2]C(CN)S(C)(=O)=O | 390.7 |
| C-C | [CH2]CS(C)(=O)=O + CS(=O)(=O)[CH]CN | 384.9 |
| C-C | CS(=O)(=O)[CH]CCS(C)(=O)=O + [CH2]N | 351.9 |
| C-N | [CH2]C(CCS(C)(=O)=O)S(C)(=O)=O + [NH2] (amino radical) | 361.5 |
| C-S | CS(=O)(=O)CC[CH]CN + C[S](=O)=O | 299.1 |
| C-S | CS(=O)(=O)CCC(CN)[S](=O)=O + [CH3] (methyl radical) | 299.8 |
| C-H | [CH2]S(=O)(=O)CCC(CN)S(C)(=O)=O + [H] (hydrogen atom) | 437.7 |
| C-H | CS(=O)(=O)[CH]CC(CN)S(C)(=O)=O + [H] (hydrogen atom) | 424.7 |
| C-H | CS(=O)(=O)C[CH]C(CN)S(C)(=O)=O + [H] (hydrogen atom) | 409.0 |
| C-H | CS(=O)(=O)CC[C](CN)S(C)(=O)=O + [H] (hydrogen atom) | 401.9 |
| C-H | CS(=O)(=O)CCC([CH]N)S(C)(=O)=O + [H] (hydrogen atom) | 380.5 |
| N-H | CS(=O)(=O)CCC(C[NH])S(C)(=O)=O + [H] (hydrogen atom) | 425.3 |
| C-H | [CH2]S(=O)(=O)C(CN)CCS(C)(=O)=O + [H] (hydrogen atom) | 439.5 |

CS(=O)(=O)CCC(C[N+](=O)[O-])C(F)(F)F

| bond | radicals formed | bond dissociation enthalpy (kJ/mol) |
| --- | --- | --- |
| C-S | [CH3] (methyl radical) + O=[N+]([O-])CC(CC[S](=O)=O)C(F)(F)F | 304.5 |
| C-S | C[S](=O)=O + [CH2]CC(C[N+](=O)[O-])C(F)(F)F | 298.6 |
| C-C | [CH2]S(C)(=O)=O + [CH2]C(C[N+](=O)[O-])C(F)(F)F | 387.4 |
| C-C | [CH2]CS(C)(=O)=O + O=[N+]([O-])C[CH]C(F)(F)F | 379.2 |
| C-C | CS(=O)(=O)CC[CH]C(F)(F)F + [CH2][N+](=O)[O-] | 372.5 |
| C-C | CS(=O)(=O)CC[CH]C[N+](=O)[O-] + F[C](F)F | 398.6 |
| C-F | CS(=O)(=O)CCC(C[N+](=O)[O-])[C](F)F + [F] (fluorine atom) | 530.3 |
| C-H | [CH2]S(=O)(=O)CCC(C[N+](=O)[O-])C(F)(F)F + [H] (hydrogen atom) | 434.8 |
| C-H | CS(=O)(=O)[CH]CC(C[N+](=O)[O-])C(F)(F)F + [H] (hydrogen atom) | 416.5 |
| C-H | CS(=O)(=O)C[CH]C(C[N+](=O)[O-])C(F)(F)F + [H] (hydrogen atom) | 410.7 |
| C-H | CS(=O)(=O)CC[C](C[N+](=O)[O-])C(F)(F)F + [H] (hydrogen atom) | 412.6 |
| C-H | CS(=O)(=O)CCC([CH][N+](=O)[O-])C(F)(F)F + [H] (hydrogen atom) | 410.7 |
| C-N | [CH2]C(CCS(C)(=O)=O)C(F)(F)F + O=[N+][O-] | 248.4 |

CS(=O)(=O)CCC(O)CS(C)(=O)=O

| bond | radicals formed | bond dissociation enthalpy (kJ/mol) |
| --- | --- | --- |
| C-S | [CH3] (methyl radical) + CS(=O)(=O)CC(O)CC[S](=O)=O | 303.6 |
| C-S | C[S](=O)=O + [CH2]CC(O)CS(C)(=O)=O | 307.2 |
| C-C | [CH2]S(C)(=O)=O + [CH2]C(O)CS(C)(=O)=O | 400.3 |
| C-C | [CH2]CS(C)(=O)=O + CS(=O)(=O)C[CH]O | 355.3 |
| C-O | CS(=O)(=O)C[CH]CCS(C)(=O)=O + [OH] (hydroxyl radical) | 388.9 |
| C-C | CS(=O)(=O)CC[CH]O + [CH2]S(C)(=O)=O | 377.2 |
| C-S | [CH2]C(O)CCS(C)(=O)=O + C[S](=O)=O | 313.0 |
| C-S | CS(=O)(=O)CCC(O)C[S](=O)=O + [CH3] (methyl radical) | 308.4 |
| C-H | [CH2]S(=O)(=O)CCC(O)CS(C)(=O)=O + [H] (hydrogen atom) | 439.1 |
| C-H | CS(=O)(=O)[CH]CC(O)CS(C)(=O)=O + [H] (hydrogen atom) | 417.4 |
| C-H | CS(=O)(=O)C[CH]C(O)CS(C)(=O)=O + [H] (hydrogen atom) | 414.0 |
| C-H | CS(=O)(=O)CC[C](O)CS(C)(=O)=O + [H] (hydrogen atom) | 385.8 |
| O-H | CS(=O)(=O)CCC([O])CS(C)(=O)=O + [H] (hydrogen atom) | 448.1 |
| C-H | CS(=O)(=O)[CH]C(O)CCS(C)(=O)=O + [H] (hydrogen atom) | 433.3 |
| C-H | [CH2]S(=O)(=O)CC(O)CCS(C)(=O)=O + [H] (hydrogen atom) | 435.5 |